**Conformers, computed (gas phase, atoms numbered as in the SMILES, hydrogens last, ±0.4 kJ/mol)**

FC(F)(F)[C@H]1CCCC[C@H]1Cl:

| conformer | shape | relative energy (kJ/mol) |
| --- | --- | --- |
| 1 | F1-C2-C5-C6 -174°; C2 on C5 equatorial; Cl11 on C10 axial | 0.00 |
| 2 | F1-C2-C5-C6 61° | 25.11 |
| 3 | F1-C2-C5-C6 -171° | 29.48 |

FC(F)(F)[C@H]1CCCC[C@@H]1Cl:

| conformer | shape | relative energy (kJ/mol) |
| --- | --- | --- |
| 1 | F1-C2-C5-C6 -72°; C2 on C5 equatorial; Cl11 on C10 equatorial | 0.00 |
| 2 | F1-C2-C5-C6 179° | 19.55 |
| 3 | F1-C2-C5-C6 -74° | 26.48 |